Calculated bond dissociation enthalpies (gas phase, 298.15 K, ±2 kJ/mol):

C1CC2CCC2CCN1:

bond  radicals formed                         bond dissociation enthalpy (kJ/mol)
C-H   [CH]1CC2CCC2CCN1 + hydrogen atom ([H])  382
N-H   C1CC2CCC2CC[N]1 + hydrogen atom ([H])   397
C-H   C1C[C]2CCC2CCN1 + hydrogen atom ([H])   401
C-H   [CH]1CNCCC2CCC12 + hydrogen atom ([H])  408
C-H   [CH]1CC2CCNCCC12 + hydrogen atom ([H])  416

C1CC2CCC2CCO1:

bond  radicals formed                         bond dissociation enthalpy (kJ/mol)
C-H   [CH]1CC2CCC2CCO1 + hydrogen atom ([H])  401
C-H   C1C[C]2CCC2CCO1 + hydrogen atom ([H])   405
C-H   [CH]1COCCC2CCC12 + hydrogen atom ([H])  408
C-H   [CH]1CC2CCOCCC12 + hydrogen atom ([H])  416

C1CC2CCC2CN1:

bond  radicals formed                        bond dissociation enthalpy (kJ/mol)
C-H   [CH]1NCCC2CCC12 + hydrogen atom ([H])  378
C-H   [CH]1CC2CCC2CN1 + hydrogen atom ([H])  385
N-H   C1CC2CCC2C[N]1 + hydrogen atom ([H])   394
C-H   [CH]1CNCC2CCC12 + hydrogen atom ([H])  406
C-H   C1C[C]2CCC2CN1 + hydrogen atom ([H])   408
C-H   C1CC2CC[C]2CN1 + hydrogen atom ([H])   415
C-H   [CH]1CC2CCNCC12 + hydrogen atom ([H])  420
C-H   [CH]1CC2CNCCC12 + hydrogen atom ([H])  421

C1CC2CCC2CS1:

bond  radicals formed                        bond dissociation enthalpy (kJ/mol)
C-H   [CH]1SCCC2CCC12 + hydrogen atom ([H])  381
C-H   [CH]1CC2CCC2CS1 + hydrogen atom ([H])  387
C-H   C1CC2CC[C]2CS1 + hydrogen atom ([H])   404
C-H   [CH]1CSCC2CCC12 + hydrogen atom ([H])  405
C-H   C1C[C]2CCC2CS1 + hydrogen atom ([H])   408
C-H   [CH]1CC2CSCCC12 + hydrogen atom ([H])  421
C-H   [CH]1CC2CCSCC12 + hydrogen atom ([H])  424

C1CC2CCC2NCO1:

bond  radicals formed                         bond dissociation enthalpy (kJ/mol)
C-H   C1CC2CC[C]2NCO1 + hydrogen atom ([H])   384
N-H   C1CC2CCC2[N]CO1 + hydrogen atom ([H])   397
C-H   [CH]1CC2CCC2NCO1 + hydrogen atom ([H])  401
C-H   [CH]1NC2CCC2CCO1 + hydrogen atom ([H])  402
C-H   C1C[C]2CCC2NCO1 + hydrogen atom ([H])   405
C-H   [CH]1COCNC2CCC12 + hydrogen atom ([H])  413
C-H   [CH]1CC2CCOCNC12 + hydrogen atom ([H])  417
C-H   [CH]1CC2NCOCCC12 + hydrogen atom ([H])  418

C1CC2CCC2O1:

bond  radicals formed                       bond dissociation enthalpy (kJ/mol)
C-H   [CH]1CC2CCC2O1 + hydrogen atom ([H])  387
C-H   [CH]1COC2CCC12 + hydrogen atom ([H])  405
C-H   [CH]1CC2OCCC12 + hydrogen atom ([H])  408
C-H   C1CC2CC[C]2O1 + hydrogen atom ([H])   409
C-H   [CH]1CC2CCOC12 + hydrogen atom ([H])  409
C-H   C1C[C]2CCC2O1 + hydrogen atom ([H])   422